Calculated isomers of C9H12F4O2S (isolated molecules, 298.15 K, ±0.3 kcal/mol):

isomer: ΔH relative to the lowest isomer listed (kcal/mol)
- COC(=O)[C@H]1CC[C@@](F)(C(F)(F)F)CSC1: 0.0
- COC(=O)[C@H]1CC[C@](F)(C(F)(F)F)CSC1: 0.9